## Electron affinities of radicals (calculated, gas phase, 298.15 K, from a machine-learned potential, ±3 kJ/mol)

radical: anion | electron affinity (kJ/mol)
[CH2]C(=O)Oc1cccc2ccc(C(=O)OC)cc12: [CH2-]C(=O)Oc1cccc2ccc(C(=O)OC)cc12 | 230
[CH2]S(=O)(=O)c1cccc2ccc(C(=O)OC)cc12: [CH2-]S(=O)(=O)c1cccc2ccc(C(=O)OC)cc12 | 251
COC(=O)c1ccc2cccc([S])c2c1: COC(=O)c1ccc2cccc([S-])c2c1 | 259